Computed positions (Å), relaxed molecules. Atoms in no particular order

22
C8H10O4
H 2.951 -5.104 -0.459
H 0.409 0.491 1.329
H -2.509 4.287 0.937
C -1.981 4.468 0.005
H -0.459 -0.848 -1.333
C 2.115 -3.593 0.247
C 0.341 -0.310 0.609
O -0.663 2.457 1.008
H -2.551 5.131 -0.637
C -0.409 -0.048 -0.604
H -1.006 4.892 0.227
C 0.938 -1.483 0.880
C 0.929 -2.697 0.005
C -1.058 1.085 -0.930
H 1.475 -1.591 1.814
O 2.188 -4.559 -0.691
C -1.137 2.296 -0.091
H 0.043 -3.310 0.198
H 0.901 -2.459 -1.057
O 2.900 -3.505 1.153
O -1.840 3.251 -0.731
H -1.576 1.148 -1.877

Bonds of each atom but hydrogen, with their lengths:
C4: H3 1.086, H9 1.085, H11 1.086, O21 1.429
C6: C13 1.506, O16 1.348, O20 1.202
C7: H2 1.079, C10 1.450, C12 1.344
O8: C17 1.208
C10: H5 1.083, C7 1.450, C14 1.346
C12: C7 1.344, C13 1.496, H15 1.083
C13: C6 1.506, C12 1.496, H18 1.095, H19 1.089
C14: C10 1.346, C17 1.475, H22 1.081
O16: H1 0.966, C6 1.348
C17: O8 1.208, C14 1.475, O21 1.348
O20: C6 1.202
O21: C4 1.429, C17 1.348

Double bonds: C6=O20, C7=C12, O8=C17, C10=C14

SMILES: COC(=O)/C=C\C=C/CC(=O)O

Atoms in the order of the SMILES: C4, O21, C17, O8, C14, C10, C7, C12, C13, C6, O20, O16

13
C6H6O
O 2.518 -1.841 1.460
H -1.082 2.007 -0.143
C 0.559 0.664 -0.107
C 2.183 -0.798 0.945
C 0.831 -0.520 0.447
H 1.353 1.401 -0.178
C -1.821 0.094 -0.558
H 2.908 0.028 0.817
H 0.084 -1.297 0.547
C -0.767 1.098 -0.659
H -0.636 1.382 -1.706
C -2.682 -0.744 -0.471
H -3.447 -1.476 -0.396

Bonds of each atom but hydrogen, with their lengths:
O1: C4 1.210
C3: C5 1.335, H6 1.086, C10 1.500
C4: O1 1.210, C5 1.467, H8 1.106
C5: C3 1.335, C4 1.467, H9 1.082
C7: C10 1.459, C12 1.205
C10: H2 1.092, C3 1.500, C7 1.459, H11 1.093
C12: C7 1.205, H13 1.061

Double bonds: O1=C4, C3=C5
Triple bond: C7#C12

SMILES: C#CC/C=C/C=O

Atoms in the order of the SMILES: C12, C7, C10, C3, C5, C4, O1

18
C8H9Cl
H -2.712 1.374 2.725
C 1.152 -0.709 -1.045
C -1.887 2.059 0.769
Cl -0.360 1.336 3.001
H -0.025 1.084 -1.063
H -0.958 2.509 0.451
H 4.007 -1.579 -2.256
H 2.876 -2.853 -2.713
C 0.071 0.108 -0.604
C -0.808 -0.275 0.332
H -0.708 -1.257 0.779
H -2.781 2.610 0.517
H 3.569 -2.829 -1.091
C -1.939 0.554 0.800
C 2.077 -1.382 -1.435
C 3.190 -2.203 -1.897
H -2.915 0.108 0.646
C -1.849 1.343 2.080

Bonds of each atom but hydrogen, with their lengths:
C2: C9 1.425, C15 1.209
C3: H6 1.080, H12 1.080, C14 1.506, C18 1.494
Cl4: C18 1.751
C9: C2 1.425, H5 1.083, C10 1.340
C10: C9 1.340, H11 1.084, C14 1.478
C14: C3 1.506, C10 1.478, H17 1.084, C18 1.506
C15: C2 1.209, C16 1.458
C16: H7 1.089, H8 1.089, H13 1.089, C15 1.458
C18: H1 1.078, C3 1.494, Cl4 1.751, C14 1.506

Double bond: C9=C10
Triple bond: C2#C15

SMILES: CC#C/C=C/[C@@H]1C[C@@H]1Cl

Atoms in the order of the SMILES: C16, C15, C2, C9, C10, C14, C3, C18, Cl4

17
C7H8ClN
H 0.315 -0.490 -1.010
C -0.408 1.335 -2.702
H -1.573 1.477 0.478
H 0.161 0.359 1.948
H 1.868 -1.499 2.233
H -1.786 -1.014 1.213
C 1.687 -1.047 1.262
C 0.344 -0.397 1.197
C -0.261 -0.142 -0.162
H -1.670 2.677 -1.606
N 0.140 0.977 -3.657
C -1.023 1.090 -0.371
Cl 2.992 0.150 1.004
H 1.794 -1.803 0.489
H -0.660 -2.235 0.461
C -1.091 1.770 -1.525
C -0.830 -1.208 0.750

Bonds of each atom but hydrogen, with their lengths:
C2: N11 1.158, C16 1.429
C7: H5 1.086, C8 1.493, Cl13 1.790, H14 1.087
C8: H4 1.081, C7 1.493, C9 1.509, C17 1.495
C9: H1 1.083, C8 1.509, C12 1.464, C17 1.514
N11: C2 1.158
C12: H3 1.083, C9 1.464, C16 1.341
Cl13: C7 1.790
C16: C2 1.429, H10 1.079, C12 1.341
C17: H6 1.080, C8 1.495, C9 1.514, H15 1.080

Double bond: C12=C16
Triple bond: C2#N11

SMILES: N#C/C=C\[C@@H]1C[C@H]1CCl

Atoms in the order of the SMILES: N11, C2, C16, C12, C9, C17, C8, C7, Cl13

27
C11H16
H 1.783 1.347 -1.578
H 2.501 -3.658 0.879
H -1.592 -0.563 -1.137
C -0.620 -0.494 -0.650
C 1.622 0.449 -0.981
H -1.301 2.969 1.630
C 1.628 -2.566 -0.907
C -2.678 1.231 1.468
H 0.203 0.030 -2.570
H 1.405 1.787 0.758
C -1.611 2.063 2.131
C 2.091 -3.140 0.047
H 2.580 -0.064 -0.901
H 0.250 -2.423 -2.471
H -0.509 -1.364 0.003
C 1.062 -1.835 -2.040
H -3.077 1.587 0.528
C 1.056 0.821 0.394
C -0.460 0.767 0.200
H 1.336 0.064 1.130
H 1.829 -1.739 -2.812
C -1.252 0.761 1.474
H -0.769 1.637 -0.396
H -3.391 0.725 2.101
H -1.608 2.114 3.209
H -1.024 -0.062 2.140
C 0.545 -0.446 -1.649

Bonds of each atom but hydrogen, with their lengths:
C4: H3 1.089, H15 1.093, C19 1.529, C27 1.535
C5: H1 1.090, H13 1.090, C18 1.533, C27 1.552
C7: C12 1.206, C16 1.462
C8: C11 1.507, H17 1.081, C22 1.501, H24 1.079
C11: H6 1.081, C8 1.507, C22 1.502, H25 1.079
C12: H2 1.062, C7 1.206
C16: C7 1.462, H14 1.091, H21 1.092, C27 1.533
C18: C5 1.533, H10 1.090, C19 1.529, H20 1.092
C19: C4 1.529, C18 1.529, C22 1.500, H23 1.099
C22: C8 1.501, C11 1.502, C19 1.500, H26 1.083
C27: C4 1.535, C5 1.552, H9 1.092, C16 1.533

Triple bond: C7#C12

SMILES: C#CC[C@@H]1CC[C@H](C2CC2)C1

Atoms in the order of the SMILES: C12, C7, C16, C27, C5, C18, C19, C22, C8, C11, C4

30
C12H18
C 1.284 -1.480 1.846
H 0.227 2.879 -0.613
C 0.202 0.368 0.531
C 1.897 -1.909 0.548
C 0.485 -0.342 -0.805
H -0.764 1.882 -1.675
H -1.807 2.971 1.664
C -0.777 -0.948 -1.454
H 1.119 0.925 0.774
C -1.033 2.209 1.754
H 1.997 -1.784 -1.539
H -0.020 -2.339 -4.830
H -0.807 -1.351 1.349
H -1.278 1.592 2.615
C -0.931 1.404 0.461
C -0.496 -1.508 -2.775
H 0.878 0.393 -1.511
H -0.088 2.717 1.958
H -1.551 -0.188 -1.561
C 1.535 -1.408 -0.634
H -0.288 -0.206 2.567
H 2.672 -2.666 0.584
H 2.007 -0.878 2.407
C -0.238 -1.947 -3.869
C 0.006 -0.677 1.630
H 1.081 -2.357 2.465
H -1.180 -1.732 -0.813
C -0.737 2.373 -0.704
H -1.514 3.136 -0.697
H -1.880 0.873 0.321

Bonds of each atom but hydrogen, with their lengths:
C1: C4 1.498, H23 1.095, C25 1.525, H26 1.092
C3: C5 1.539, H9 1.100, C15 1.537, C25 1.529
C4: C1 1.498, C20 1.334, H22 1.084
C5: C3 1.539, C8 1.543, H17 1.092, C20 1.506
C8: C5 1.543, C16 1.462, H19 1.090, H27 1.090
C10: H7 1.090, H14 1.087, C15 1.527, H18 1.092
C15: C3 1.537, C10 1.527, C28 1.528, H30 1.096
C16: C8 1.462, C24 1.207
C20: C4 1.334, C5 1.506, H11 1.083
C24: H12 1.061, C16 1.207
C25: C1 1.525, C3 1.529, H13 1.093, H21 1.089
C28: H2 1.093, H6 1.088, C15 1.528, H29 1.089

Double bond: C4=C20
Triple bond: C16#C24

SMILES: C#CC[C@@H]1C=CCC[C@@H]1C(C)C

Atoms in the order of the SMILES: C24, C16, C8, C5, C20, C4, C1, C25, C3, C15, C10, C28

17
C7H7NO2
C -0.904 -0.949 1.802
C -0.115 -0.688 -1.911
H -1.771 0.045 0.169
C -0.972 0.203 0.899
H -1.454 -0.777 -3.737
H 1.758 -0.432 -0.986
O 0.420 2.587 0.900
H -1.192 1.109 1.455
O 1.932 1.753 -0.542
C 0.833 1.658 0.243
H 2.237 2.658 -0.426
H 0.684 -1.574 -0.185
C 0.725 -0.620 -0.710
C -0.843 -1.909 2.525
C -0.833 -0.736 -2.878
H -0.793 -2.747 3.175
N 0.288 0.416 0.209

Bonds of each atom but hydrogen, with their lengths:
C1: C4 1.465, C14 1.203
C2: C13 1.467, C15 1.205
C4: C1 1.465, H3 1.094, H8 1.086, N17 1.452
O7: C10 1.210
O9: C10 1.354, H11 0.962
C10: O7 1.210, O9 1.354, N17 1.357
C13: C2 1.467, H6 1.086, H12 1.090, N17 1.452
C14: C1 1.203, H16 1.062
C15: C2 1.205, H5 1.061
N17: C4 1.452, C10 1.357, C13 1.452

Double bond: O7=C10
Triple bonds: C1#C14, C2#C15

SMILES: C#CCN(CC#C)C(=O)O

Atoms in the order of the SMILES: C14, C1, C4, N17, C13, C2, C15, C10, O7, O9

24
C11H12O
H 0.542 -1.291 -2.787
C -1.104 0.600 0.496
O -0.451 1.039 -2.854
H 3.697 -0.944 2.290
C 1.396 0.559 0.306
H -3.417 1.524 -0.287
H 0.178 -1.516 -1.050
H 3.533 0.443 0.247
H -2.726 2.078 -1.825
H -1.815 0.886 1.266
C 2.637 0.148 0.775
H -3.435 0.477 -1.716
C 0.332 -0.563 2.148
C 0.225 0.192 0.976
C 1.573 -0.978 2.614
C -2.854 1.219 -1.166
H -1.075 -1.787 -2.250
H -0.566 -0.835 2.686
H 1.335 1.188 -0.573
C 2.730 -0.628 1.925
C -1.510 0.677 -0.780
H 1.637 -1.570 3.516
C -0.205 -1.174 -2.008
C -0.660 0.261 -1.946

Bonds of each atom but hydrogen, with their lengths:
C2: H10 1.086, C14 1.471, C21 1.341
O3: C24 1.214
C5: C11 1.389, C14 1.398, H19 1.083
C11: C5 1.389, H8 1.081, C20 1.390
C13: C14 1.398, C15 1.389, H18 1.082
C14: C2 1.471, C5 1.398, C13 1.398
C15: C13 1.389, C20 1.391, H22 1.081
C16: H6 1.087, H9 1.090, H12 1.091, C21 1.500
C20: H4 1.081, C11 1.390, C15 1.391
C21: C2 1.341, C16 1.500, C24 1.502
C23: H1 1.086, H7 1.087, H17 1.091, C24 1.507
C24: O3 1.214, C21 1.502, C23 1.507

Double bonds: C2=C21, O3=C24
Aromatic bonds: C5:C11, C5:C14, C11:C20, C13:C14, C13:C15, C15:C20

SMILES: CC(=O)/C(C)=C\c1ccccc1

Atoms in the order of the SMILES: C23, C24, O3, C21, C16, C2, C14, C13, C15, C20, C11, C5